Calculated positions (Å), a relaxed molecule. Atoms in the order of the SMILES, hydrogens last

{"atoms": ["C", "N", "C", "C", "C", "O", "C", "N", "H", "H", "H", "H", "H", "H", "H", "H", "H", "H", "H", "H"],
 "positions": [[-2.321, -0.617, 1.045], [-0.911, -0.344, 0.831], [-0.134, -1.57, 0.922], [-0.694, 0.318, -0.453], [0.683, 0.891, -0.491], [1.049, 1.575, 0.644], [1.524, 0.831, -1.525], [2.747, 1.514, -1.565], [-2.727, -1.313, 0.295], [-2.462, -1.058, 2.031], [-2.887, 0.311, 0.995], [0.919, -1.35, 0.764], [-0.259, -2.005, 1.913], [-0.451, -2.31, 0.173], [-1.431, 1.123, -0.525], [-0.847, -0.358, -1.307], [0.457, 1.248, 1.335], [1.227, 0.313, -2.424], [3.038, 1.815, -0.646], [3.482, 0.99, -2.013]]}

Bonds of each atom but hydrogen, with their lengths:
C1: N2 1.452, H9 1.101, H10 1.089, H11 1.088
N2: C1 1.452, C3 1.454, C4 1.461
C3: N2 1.454, H12 1.087, H13 1.089, H14 1.100
C4: N2 1.461, C5 1.492, H15 1.094, H16 1.100
C5: C4 1.492, O6 1.375, C7 1.334
O6: C5 1.375, H17 0.967
C7: C5 1.334, N8 1.401, H18 1.079
N8: C7 1.401, H19 1.010, H20 1.008

Double bond: C5=C7

SMILES: CN(C)C/C(O)=C/N